## Isomers, calculated (gas phase, 298.15 K, machine-learned potential, ±0.01 eV)

### C10H17NOSi

isomer: relative enthalpy (eV)
C/N=C(\C[Si](C)(C)C)c1ccco1: 0.000
C/N=C(/C[Si](C)(C)C)c1ccco1: 0.067

### C10H8N4O2

O/N=C/c1cccc(Oc2ncncn2)c1: 0.000
O/N=C\c1cccc(Oc2ncncn2)c1: 0.093

### C7H16NOP

CP(C)[C@@H]1C[C@H](O)CCN1: 0.000
CP(C)[C@@H]1C[C@@H](O)CCN1: 0.034